**Isomers of C11H16ClFN2O2, computed (isolated molecules, 298.15 K, machine-learned potential, ±1.1 kJ/mol)**

isomer	enthalpy above the lowest of these (kJ/mol)
CO[C@H]1C[C@H]2[C@@H]([C@H](O)[C@H]1Cl)[C@@H](F)NC[C@H]2C#N	48.4
CO[C@H]1C[C@H]2[C@H]([C@@H](O)[C@H]1Cl)[C@@H](F)NC[C@H]2C#N	38.0
CO[C@H]1C[C@H]2[C@@H]([C@@H](O)[C@@H]1Cl)[C@H](F)NC[C@H]2C#N	16.7
CO[C@H]1C[C@H]2[C@H]([C@H](O)[C@H]1Cl)[C@H](F)NC[C@@H]2C#N	0.0